Calculated reaction thermochemistry (isolated molecules, 298.15 K, ±0.03 eV):

| reaction | reaction enthalpy (eV) |
| --- | --- |
| Cc1ccc(C=NCc2ccco2)c([N+](=O)[O-])c1 + O (water) → Cc1ccc(C=NCc2ccco2)cc1 + O[N+](=O)[O-] (nitric acid) | 1.156 |
| ClCc1ccc(C=NCc2ccco2)cc1 + Cl (hydrogen chloride) → Cc1ccc(C=NCc2ccco2)cc1 + ClCl (chlorine) | 1.167 |
| O=C1C=CCCC1 + Cl (hydrogen chloride) → O=C1CCCCC1Cl | -0.434 |
| ON=C1CCCCC1Cl + O (water) → O=C1CCCCC1Cl + NO (hydroxylamine) | 0.538 |
| O=CC1COC(Cl)CC1(CO)OC(F)(F)F + [H][H] (hydrogen) → OCC1COC(Cl)CC1(CO)OC(F)(F)F | -0.902 |
| CC1(OC(F)(F)F)CC(Cl)OCC1CO + CO (methanol) → OCC1COC(Cl)CC1(CO)OC(F)(F)F + C (methane) | -0.281 |
| NC(Cl)C1CC(S)OC1=O + Cl (hydrogen chloride) → NCC1CC(S)OC1=O + ClCl (chlorine) | 1.494 |
| NCC1(Cl)CC(S)OC1=O + Cl (hydrogen chloride) → NCC1CC(S)OC1=O + ClCl (chlorine) | 1.231 |
| CC1CC(N(C)C)CCC1Cl + Cl (hydrogen chloride) → CC1CCCC(N(C)C)C1 + ClCl (chlorine) | 1.403 |
| CC1CCCC(N(C)C)C1Cl + Cl (hydrogen chloride) → CC1CCCC(N(C)C)C1 + ClCl (chlorine) | 1.319 |
| CC(C)C1CCNCS1=O + O (water) → CC(C)C1CCNCS1 + OO (hydrogen peroxide) | 2.409 |
| CC(C)(Cl)C1CCNCS1 + Cl (hydrogen chloride) → CC(C)C1CCNCS1 + ClCl (chlorine) | 1.435 |
| C=CC(Cl)N1C=CNC=C1 + Cl (hydrogen chloride) → C=CCN1C=CNC=C1 + ClCl (chlorine) | 1.499 |
| C=CCN1C=CNC(Br)C1Br → C=CCN1C=CNC=C1 + BrBr (bromine) | 1.600 |
| CCC(NO)S(C)(=O)=O → CS(=O)(=O)C1(NO)CC1 + [H][H] (hydrogen) | 1.465 |
| CC(C)(NO)S(C)(=O)=O → CS(=O)(=O)C1(NO)CC1 + [H][H] (hydrogen) | 1.645 |